## Conformers (computed, isolated molecules, atoms numbered as in the SMILES, hydrogens last, machine-learned potential, ±0.4 kJ/mol)

### CC(=O)CC/C=C/CF

conformer: shape | relative energy (kJ/mol)
- 1: C1-C2-C4-C5 -173°; C2-C4-C5-C6 67°; C4-C5-C6-C7 111°; C6-C7-C8-F9 -121° | 0.00
- 2: C1-C2-C4-C5 -177°; C2-C4-C5-C6 -179°; C4-C5-C6-C7 -117°; C6-C7-C8-F9 -118° | 0.57
- 3: C1-C2-C4-C5 158°; C2-C4-C5-C6 -73°; C4-C5-C6-C7 108°; C6-C7-C8-F9 1° | 1.04
- 4: C1-C2-C4-C5 -178°; C2-C4-C5-C6 179°; C4-C5-C6-C7 3°; C6-C7-C8-F9 121° | 1.41
- 5: C1-C2-C4-C5 -162°; C2-C4-C5-C6 72°; C4-C5-C6-C7 -111°; C6-C7-C8-F9 120° | 1.65

### CC(=O)CC/C=C\CF

- 1: C1-C2-C4-C5 -164°; C2-C4-C5-C6 72°; C4-C5-C6-C7 -107°; C6-C7-C8-F9 -134° | 0.00
- 2: C1-C2-C4-C5 171°; C2-C4-C5-C6 -68°; C4-C5-C6-C7 -110°; C6-C7-C8-F9 116° | 4.48
- 3: C1-C2-C4-C5 -177°; C2-C4-C5-C6 -177°; C4-C5-C6-C7 -117°; C6-C7-C8-F9 121° | 4.91
- 4: C1-C2-C4-C5 -171°; C2-C4-C5-C6 67°; C4-C5-C6-C7 106°; C6-C7-C8-F9 124° | 5.49